## Deprotonation enthalpies (computed, gas phase, 298.15 K, ±2 kJ/mol)

### CC(=O)OCC=CBr

ion formed	atom	deprotonation enthalpy (kJ/mol)
[CH2-]C(=O)OCC=CBr	C	1532

### CC(=O)C1CC(F)OC1=O

ion formed	atom	deprotonation enthalpy (kJ/mol)
CC(=O)[C-]1CC(F)OC1=O	C	1393
[CH2-]C(=O)C1CC(F)OC1=O	C	1474

### CCc1cc(OC(C)=O)nc(N)n1

ion formed	atom	deprotonation enthalpy (kJ/mol)
CCc1cc(OC(C)=O)nc([NH-])n1	N	1477
[CH2-]C(=O)Oc1cc(CC)nc(N)n1	C	1487

### CC(CN(c1cccnc1)c1cn[nH]n1)C1CCC(NN)C1

ion formed	atom	deprotonation enthalpy (kJ/mol)
CC(CN(c1cccnc1)c1cn[n-]n1)C1CCC(NN)C1	N	1399
CC(CN(c1cccnc1)c1cn[nH]n1)C1CCC([N-]N)C1	N	1609
CC(CN(c1cccnc1)c1cn[nH]n1)C1CCC(N[NH-])C1	N	1624

### C=C(C)C(N)(O)CCc1ccccc1

ion formed	atom	deprotonation enthalpy (kJ/mol)
C=C(C)C(N)([O-])CCc1ccccc1	O	1513
C=C(C)C([NH-])(O)CCc1ccccc1	N	1568

### N#CCC(=O)C(O)[N+](=O)[O-]

ion formed	atom	deprotonation enthalpy (kJ/mol)
N#C[CH-]C(=O)C(O)[N+](=O)[O-]	C	1313
N#CCC(=O)[C-](O)[N+](=O)[O-]	C	1330